Conformers of Oc1cc(C#C[C@H]2CCCN2)cc(C(F)F)c1, computed (isolated molecules, atoms numbered as in the SMILES, hydrogens last, machine-learned potential, ±0.1 kcal/mol)

| conformer | shape | ΔE (kcal/mol) |
| --- | --- | --- |
| 1 | H18-O1-C2-C3 0°; C12-C13-C14-F15 32° | 0.00 |
| 2 | H18-O1-C2-C3 180°; C12-C13-C14-F15 38° | 0.03 |
| 3 | H18-O1-C2-C3 1°; C12-C13-C14-F15 -149° | 0.03 |
| 4 | H18-O1-C2-C3 0°; C12-C13-C14-F15 -145° | 1.03 |
| 5 | H18-O1-C2-C3 179°; C12-C13-C14-F15 -158° | 1.16 |